Isomers of C7H10OS, computed (gas phase, 298.15 K, machine-learned potential, ±1.7 kJ/mol):

| isomer | relative enthalpy (kJ/mol) |
| --- | --- |
| C=C(C)/C=C/[C@H](S)C=O | 56 |
| CSCC#CCC(C)=O | 106 |
| COCc1ccc(C)s1 | 0 |
| C#CCC[C@H](S)CC=O | 129 |
| CSC1=C[C@H](C(C)=O)C1 | 72 |